Conformers, computed (isolated molecules, atoms numbered as in the SMILES, hydrogens last, machine-learned potential, ±0.1 kcal/mol):

**[SiH3]Cc1cccc(Oc2ccccc2)c1**

| conformer | shape | energy above the lowest (kcal/mol) |
| --- | --- | --- |
| 1 | Si1-C2-C3-C4 91°; C6-C7-O8-C9 -156°; C7-O8-C9-C10 -130° | 0.00 |
| 2 | Si1-C2-C3-C4 -87°; C6-C7-O8-C9 -143°; C7-O8-C9-C10 43° | 0.20 |
| 3 | Si1-C2-C3-C4 90°; C6-C7-O8-C9 35°; C7-O8-C9-C10 46° | 0.21 |
| 4 | Si1-C2-C3-C4 -84°; C6-C7-O8-C9 -135°; C7-O8-C9-C10 -148° | 0.23 |
| 5 | Si1-C2-C3-C4 -90°; C6-C7-O8-C9 -108°; C7-O8-C9-C10 13° | 0.37 |

**CCCC[C@H](C)S(C)(=O)=O**

| conformer | shape | energy above the lowest (kcal/mol) |
| --- | --- | --- |
| 1 | C1-C2-C3-C4 -179°; C2-C3-C4-C5 -176°; C3-C4-C5-C6 -65°; C4-C5-S7-C8 64° | 0.00 |
| 2 | C1-C2-C3-C4 -179°; C2-C3-C4-C5 -175°; C3-C4-C5-C6 -66°; C4-C5-S7-C8 -174° | 0.08 |
| 3 | C1-C2-C3-C4 -174°; C2-C3-C4-C5 -59°; C3-C4-C5-C6 -59°; C4-C5-S7-C8 -62° | 0.29 |
| 4 | C1-C2-C3-C4 -175°; C2-C3-C4-C5 -59°; C3-C4-C5-C6 -60°; C4-C5-S7-C8 -174° | 0.33 |
| 5 | C1-C2-C3-C4 -58°; C2-C3-C4-C5 -56°; C3-C4-C5-C6 -63°; C4-C5-S7-C8 65° | 0.34 |

**COC(=O)COC(=O)OCc1ccncc1**

| conformer | shape | energy above the lowest (kcal/mol) |
| --- | --- | --- |
| 1 | C1-O2-C3-O4 5°; O2-C3-C5-O6 9°; C3-C5-O6-C7 66°; C5-O6-C7-O8 10°; O6-C7-O9-C10 169° | 0.00 |
| 2 | C1-O2-C3-O4 0°; O2-C3-C5-O6 179°; C3-C5-O6-C7 -73°; C5-O6-C7-O8 -7°; O6-C7-O9-C10 177° | 0.38 |
| 3 | C1-O2-C3-O4 -1°; O2-C3-C5-O6 -179°; C3-C5-O6-C7 73°; C5-O6-C7-O8 8°; O6-C7-O9-C10 -175° | 0.57 |
| 4 | C1-O2-C3-O4 1°; O2-C3-C5-O6 -179°; C3-C5-O6-C7 -75°; C5-O6-C7-O8 -7°; O6-C7-O9-C10 180° | 0.70 |
| 5 | C1-O2-C3-O4 -3°; O2-C3-C5-O6 -10°; C3-C5-O6-C7 -71°; C5-O6-C7-O8 -3°; O6-C7-O9-C10 177° | 1.09 |

**NCC(=O)/C=C/CCl**

| conformer | shape | energy above the lowest (kcal/mol) |
| --- | --- | --- |
| 1 | H9-N1-C2-C3 57°; N1-C2-C3-O4 0°; C2-C3-C5-C6 -179°; C5-C6-C7-Cl8 0° | 0.00 |
| 2 | H9-N1-C2-C3 -55°; N1-C2-C3-O4 1°; C2-C3-C5-C6 -2°; C5-C6-C7-Cl8 -120° | 0.36 |
| 3 | H9-N1-C2-C3 56°; N1-C2-C3-O4 -1°; C2-C3-C5-C6 -175°; C5-C6-C7-Cl8 -117° | 0.46 |
| 4 | H9-N1-C2-C3 56°; N1-C2-C3-O4 0°; C2-C3-C5-C6 0°; C5-C6-C7-Cl8 0° | 0.92 |

16
NCC(=O)/C=C/CCl conformer 1, 0.00 kcal/mol
N -0.2968 3.2812 -0.2618
C -0.3859 1.9094 -0.7048
C 0.0713 0.8556 0.2876
O 0.4886 1.1532 1.3879
C -0.0289 -0.5532 -0.1773
C 0.3349 -1.5545 0.6231
C 0.2912 -3.0100 0.3149
Cl -0.3096 -3.3953 -1.3137
H 0.6589 3.4861 0.0000
H -0.8316 3.3930 0.5900
H 0.1981 1.7763 -1.6195
H -1.4173 1.6748 -0.9811
H -0.4052 -0.7436 -1.1738
H 0.7044 -1.3057 1.6133
H 1.2860 -3.4431 0.3950
H -0.3581 -3.5244 1.0203

16
NCC(=O)/C=C/CCl conformer 2, 0.36 kcal/mol
N 0.5987 -2.5182 -1.7246
C 0.2462 -1.5356 -0.7242
C 0.2855 -0.0878 -1.1972
O 0.5686 0.1871 -2.3465
C -0.0283 0.9954 -0.2372
C -0.3829 0.7957 1.0360
C -0.7049 1.9091 1.9672
Cl 0.4233 1.8877 3.3588
H 0.0096 -2.3926 -2.5379
H 1.5388 -2.3386 -2.0531
H 0.9139 -1.6361 0.1337
H -0.7592 -1.7439 -0.3517
H 0.0462 1.9974 -0.6431
H -0.4472 -0.2040 1.4472
H -1.7019 1.8074 2.3867
H -0.6064 2.8768 1.4859

16
NCC(=O)/C=C/CCl conformer 3, 0.46 kcal/mol
N 1.8838 0.7416 -2.6221
C 0.8591 0.0250 -1.9003
C 0.7083 0.3739 -0.4302
O 1.4181 1.1963 0.1091
C -0.3656 -0.3524 0.3001
C -0.6602 -0.0544 1.5672
C -1.7158 -0.7483 2.3481
Cl -2.9991 0.4133 2.8143
H 2.7742 0.6111 -2.1592
H 1.7006 1.7352 -2.5659
H -0.1113 0.1855 -2.3780
H 1.0422 -1.0512 -1.9667
H -0.9135 -1.1208 -0.2338
H -0.1053 0.7347 2.0605
H -1.3233 -1.1497 3.2784
H -2.1921 -1.5400 1.7787

16
NCC(=O)/C=C/CCl conformer 4, 0.92 kcal/mol
N 0.6717 -0.3880 -3.0184
C 0.6542 -0.1885 -1.5861
C -0.7328 -0.1669 -0.9528
O -1.7279 -0.3077 -1.6359
C -0.8640 0.0299 0.5085
C 0.1740 0.1939 1.3313
C 0.1126 0.3976 2.8085
Cl -1.5318 0.4169 3.4763
H 0.1078 0.3264 -3.4611
H 0.2057 -1.2591 -3.2385
H 1.2395 -0.9754 -1.1061
H 1.1549 0.7520 -1.3471
H -1.8782 0.0323 0.8842
H 1.1861 0.1870 0.9409
H 0.6534 -0.3960 3.3200
H 0.5749 1.3457 3.0760